Computed enthalpies of isomers of C7H13BO4 (isolated molecules, 298.15 K, ±0.9 kJ/mol):

isomer: enthalpy above the lowest of these (kJ/mol)
C=CO[C@@H](/C=C\B(O)O)CCO: 3
C=CO[C@@H](/C=C/B(O)O)CCO: 0